# Computed conformers of CSC(C)(C)[C@@H]1CO[C@@H]2SCC[C@@]21C=O (isolated molecules, atoms numbered as in the SMILES, hydrogens last, machine-learned potential, ±0.1 kcal/mol)

conformer: shape | relative energy (kcal/mol)
1: C1-S2-C3-C4 -50°; S2-C3-C6-C7 174°; C12-C13-C14-O15 172° | 0.00
2: C1-S2-C3-C4 -177°; S2-C3-C6-C7 -58°; C12-C13-C14-O15 -2° | 1.01
3: C1-S2-C3-C4 -48°; S2-C3-C6-C7 178°; C12-C13-C14-O15 12° | 1.34
4: C1-S2-C3-C4 149°; S2-C3-C6-C7 -173°; C12-C13-C14-O15 2° | 1.53
5: C1-S2-C3-C4 55°; S2-C3-C6-C7 -69°; C12-C13-C14-O15 -1° | 1.55